Deprotonation enthalpies, computed (isolated molecules, 298.15 K, from a machine-learned potential, ±1.8 kJ/mol)

CS(=O)CN=C=N:

ion formed: atom; deprotonation enthalpy (kJ/mol)
CS(=O)[CH-]N=C=N: C; 1523.6
[CH2-]S(=O)CN=C=N: C; 1530.6

CC(=O)C=C[N+](=O)[O-]:

[CH2-]C(=O)C=C[N+](=O)[O-]: C; 1439.3

C=C(C)C=CCO:

C=C(C)C=CC[O-]: O; 1553.4